Bond lengths and angles (computed, isolated molecules, atoms numbered as in the SMILES, hydrogens last)

**CC(C)(C)C1C=CC=C1**

bond: length (Å)
C1-C2: 1.527
C2-C3: 1.528
C2-C4: 1.528
C2-C5: 1.549
C5-C6: 1.505
C6=C7: 1.345
C7-C8: 1.465
C8=C9: 1.345
C9-C5: 1.505
C1-H10: 1.090
C1-H11: 1.091
C1-H12: 1.090
C3-H13: 1.089
C3-H14: 1.091
C3-H15: 1.091
C4-H16: 1.091
C4-H17: 1.091
C4-H18: 1.090
C5-H19: 1.099
C6-H20: 1.079
C7-H21: 1.079
C8-H22: 1.079
C9-H23: 1.079

angle: value (degrees)
C1-C2-C3: 109.4
C1-C2-C4: 109.4
C1-C2-C5: 110.6
C3-C2-C4: 108.6
C3-C2-C5: 109.3
C4-C2-C5: 109.3
C2-C5-C6: 115.3
C2-C5-C9: 115.3
C6-C5-C9: 102.1
C5-C6-C7: 109.9
C6-C7-C8: 109.0
C7-C8-C9: 109.0
C8-C9-C5: 109.9

**COC(=O)C1C=CC=C1**

bond: length (Å)
C1-O2: 1.432
O2-C3: 1.343
C3=O4: 1.202
C3-C5: 1.512
C5-C6: 1.500
C6=C7: 1.344
C7-C8: 1.468
C8=C9: 1.344
C9-C5: 1.507
C1-H10: 1.087
C1-H11: 1.084
C1-H12: 1.087
C5-H13: 1.098
C6-H14: 1.077
C7-H15: 1.079
C8-H16: 1.079
C9-H17: 1.077

angle: value (degrees)
C1-O2-C3: 114.3
O2-C3-O4: 123.6
O2-C3-C5: 110.8
O4-C3-C5: 125.6
C3-C5-C6: 114.3
C3-C5-C9: 114.7
C6-C5-C9: 103.3
C5-C6-C7: 109.1
C6-C7-C8: 109.3
C7-C8-C9: 109.4
C8-C9-C5: 108.8

**COC1C=CC=C1**

bond: length (Å)
C1-O2: 1.415
O2-C3: 1.410
C3-C4: 1.512
C4=C5: 1.342
C5-C6: 1.475
C6=C7: 1.342
C7-C3: 1.512
C1-H8: 1.086
C1-H9: 1.092
C1-H10: 1.092
C3-H11: 1.096
C4-H12: 1.079
C5-H13: 1.079
C6-H14: 1.079
C7-H15: 1.079

angle: value (degrees)
C1-O2-C3: 113.0
O2-C3-C4: 116.4
O2-C3-C7: 116.5
C4-C3-C7: 102.7
C3-C4-C5: 109.3
C4-C5-C6: 109.3
C5-C6-C7: 109.3
C6-C7-C3: 109.3